Computed effects of one substituent (isolated molecules, 298.15 K, machine-learned potential, ±3 kJ/mol)

**Addition of methanol to the carbonyl group with CO**

substituent,molecule,product,reaction enthalpy (kJ/mol)
carboxy,O=C(O)CC(=O)CCCO,COC(O)(CCCO)CC(=O)O,-41
acetoxy,CC(=O)OCC(=O)CCCO,COC(O)(CCCO)COC(C)=O,-40
4-(trifluoromethyl)phenyl,O=C(CCCO)Cc1ccc(C(F)(F)F)cc1,COC(O)(CCCO)Cc1ccc(C(F)(F)F)cc1,-37
H,CC(=O)CCCO,COC(C)(O)CCCO,-35
dimethylamino,CN(C)CC(=O)CCCO,COC(O)(CCCO)CN(C)C,-31
hydroxymethyl,O=C(CCO)CCCO,COC(O)(CCO)CCCO,-28
isopropenyl,C=C(C)CC(=O)CCCO,C=C(C)CC(O)(CCCO)OC,-28
methylthio,CSCC(=O)CCCO,COC(O)(CCCO)CSC,-25

**Bond dissociation enthalpy**

substituent,molecule,product,bond dissociation enthalpy (kJ/mol)
ethyl,CCC1CCN(c2ccccc2)CC1,CCC1[CH]CN(c2ccccc2)CC1 + [H],399
dimethylamino,CN(C)C1CCN(c2ccccc2)CC1,CN(C)C1[CH]CN(c2ccccc2)CC1 + [H],400
aminomethyl,NCC1CCN(c2ccccc2)CC1,NCC1[CH]CN(c2ccccc2)CC1 + [H],402
hydroxymethyl,OCC1CCN(c2ccccc2)CC1,OCC1[CH]CN(c2ccccc2)CC1 + [H],408
carbamoyl,NC(=O)C1CCN(c2ccccc2)CC1,NC(=O)C1[CH]CN(c2ccccc2)CC1 + [H],416
chloro,ClC1CCN(c2ccccc2)CC1,ClC1[CH]CN(c2ccccc2)CC1 + [H],418
isopropyl,CC(C)C1CCN(c2ccccc2)CC1,CC(C)C1[CH]CN(c2ccccc2)CC1 + [H],420
cyclopropyl,c1ccc(N2CCC(C3CC3)CC2)cc1,[CH]1CN(c2ccccc2)CCC1C1CC1 + [H],422
acetyl,CC(=O)C1CCN(c2ccccc2)CC1,CC(=O)C1[CH]CN(c2ccccc2)CC1 + [H],422
hydroxy,OC1CCN(c2ccccc2)CC1,OC1[CH]CN(c2ccccc2)CC1 + [H],422
methoxy,COC1CCN(c2ccccc2)CC1,COC1[CH]CN(c2ccccc2)CC1 + [H],423
methoxycarbonyl,COC(=O)C1CCN(c2ccccc2)CC1,COC(=O)C1[CH]CN(c2ccccc2)CC1 + [H],423
fluoro,FC1CCN(c2ccccc2)CC1,FC1[CH]CN(c2ccccc2)CC1 + [H],424
carboxy,O=C(O)C1CCN(c2ccccc2)CC1,O=C(O)C1[CH]CN(c2ccccc2)CC1 + [H],424
acetamido,CC(=O)NC1CCN(c2ccccc2)CC1,CC(=O)NC1[CH]CN(c2ccccc2)CC1 + [H],425
trifluoromethyl,FC(F)(F)C1CCN(c2ccccc2)CC1,FC(F)(F)C1[CH]CN(c2ccccc2)CC1 + [H],425
amino,NC1CCN(c2ccccc2)CC1,NC1[CH]CN(c2ccccc2)CC1 + [H],425
ethynyl,C#CC1CCN(c2ccccc2)CC1,C#CC1[CH]CN(c2ccccc2)CC1 + [H],425
acetoxy,CC(=O)OC1CCN(c2ccccc2)CC1,CC(=O)OC1[CH]CN(c2ccccc2)CC1 + [H],426
nitro,O=[N+]([O-])C1CCN(c2ccccc2)CC1,O=[N+]([O-])C1[CH]CN(c2ccccc2)CC1 + [H],428

**Proton affinity**

substituent,molecule,product,proton affinity (kJ/mol)
nitro,CS(=O)(=O)C(N)C(=O)OC[N+](=O)[O-],CS(=O)(=O)C([NH3+])C(=O)OC[N+](=O)[O-],855
cyano,CS(=O)(=O)C(N)C(=O)OCC#N,CS(=O)(=O)C([NH3+])C(=O)OCC#N,855
trifluoromethyl,CS(=O)(=O)C(N)C(=O)OCC(F)(F)F,CS(=O)(=O)C([NH3+])C(=O)OCC(F)(F)F,864
chloro,CS(=O)(=O)C(N)C(=O)OCCl,CS(=O)(=O)C([NH3+])C(=O)OCCl,867
mercapto,CS(=O)(=O)C(N)C(=O)OCS,CS(=O)(=O)C([NH3+])C(=O)OCS,874
methylsulfonyl,CS(=O)(=O)COC(=O)C(N)S(C)(=O)=O,CS(=O)(=O)COC(=O)C([NH3+])S(C)(=O)=O,876
ethynyl,C#CCOC(=O)C(N)S(C)(=O)=O,C#CCOC(=O)C([NH3+])S(C)(=O)=O,878
H,COC(=O)C(N)S(C)(=O)=O,COC(=O)C([NH3+])S(C)(=O)=O,879
formyl,CS(=O)(=O)C(N)C(=O)OCC=O,CS(=O)(=O)C([NH3+])C(=O)OCC=O,881
carboxy,CS(=O)(=O)C(N)C(=O)OCC(=O)O,CS(=O)(=O)C([NH3+])C(=O)OCC(=O)O,883
vinyl,C=CCOC(=O)C(N)S(C)(=O)=O,C=CCOC(=O)C([NH3+])S(C)(=O)=O,883
isopropyl,CC(C)COC(=O)C(N)S(C)(=O)=O,CC(C)COC(=O)C([NH3+])S(C)(=O)=O,884
methyl,CCOC(=O)C(N)S(C)(=O)=O,CCOC(=O)C([NH3+])S(C)(=O)=O,884
tert-butyl,CC(C)(C)COC(=O)C(N)S(C)(=O)=O,CC(C)(C)COC(=O)C([NH3+])S(C)(=O)=O,887
acetoxy,CC(=O)OCOC(=O)C(N)S(C)(=O)=O,CC(=O)OCOC(=O)C([NH3+])S(C)(=O)=O,888
cyclopropyl,CS(=O)(=O)C(N)C(=O)OCC1CC1,CS(=O)(=O)C([NH3+])C(=O)OCC1CC1,889
hydroxymethyl,CS(=O)(=O)C(N)C(=O)OCCO,CS(=O)(=O)C([NH3+])C(=O)OCCO,891
carbamoyl,CS(=O)(=O)C(N)C(=O)OCC(N)=O,CS(=O)(=O)C([NH3+])C(=O)OCC(N)=O,897
benzyl,CS(=O)(=O)C(N)C(=O)OCCc1ccccc1,CS(=O)(=O)C([NH3+])C(=O)OCCc1ccccc1,906
aminomethyl,CS(=O)(=O)C(N)C(=O)OCCN,CS(=O)(=O)C([NH3+])C(=O)OCCN,922